**Computed bond dissociation enthalpies (gas phase, 298.15 K, some bonds left out, ±0.5 kcal/mol)**

COC(=O)c1cccc2cc(S)[nH]c12:

| bond | radicals formed | bond dissociation enthalpy (kcal/mol) |
| --- | --- | --- |
| C-O | [CH3] (methyl radical) + [O]C(=O)c1cccc2cc(S)[nH]c12 | 89.5 |
| C-S | COC(=O)c1cccc2c[c][nH]c12 + [SH] (sulfanyl radical) | 94.5 |
| C-H | [CH2]OC(=O)c1cccc2cc(S)[nH]c12 + [H] (hydrogen atom) | 99.2 |
| C-H | COC(=O)c1[c]ccc2cc(S)[nH]c12 + [H] (hydrogen atom) | 114.0 |
| C-H | COC(=O)c1c[c]cc2cc(S)[nH]c12 + [H] (hydrogen atom) | 113.4 |
| C-H | COC(=O)c1cc[c]c2cc(S)[nH]c12 + [H] (hydrogen atom) | 113.1 |
| C-H | COC(=O)c1cccc2[c]c(S)[nH]c12 + [H] (hydrogen atom) | 120.6 |
| S-H | COC(=O)c1cccc2cc([S])[nH]c12 + [H] (hydrogen atom) | 73.1 |
| N-H | COC(=O)c1cccc2c1[N]C(S)=C2 + [H] (hydrogen atom) | 96.9 |

CS(=O)(=O)C(O)C(=O)OCN:

| bond | radicals formed | bond dissociation enthalpy (kcal/mol) |
| --- | --- | --- |
| C-S | [CH3] (methyl radical) + NCOC(=O)C(O)[S](=O)=O | 70.9 |
| C-S | C[S](=O)=O + NCOC(=O)[CH]O | 54.1 |
| C-O | CS(=O)(=O)[CH]C(=O)OCN + [OH] (hydroxyl radical) | 94.3 |
| C-C | CS(=O)(=O)[CH]O + NCO[C]=O | 84.0 |
| C-O | CS(=O)(=O)C(O)[C]=O + NC[O] | 103.2 |
| C-O | CS(=O)(=O)C(O)C([O])=O + [CH2]N | 93.3 |
| C-N | [CH2]OC(=O)C(O)S(C)(=O)=O + [NH2] (amino radical) | 92.9 |
| C-H | [CH2]S(=O)(=O)C(O)C(=O)OCN + [H] (hydrogen atom) | 104.8 |
| C-H | CS(=O)(=O)[C](O)C(=O)OCN + [H] (hydrogen atom) | 89.4 |
| C-H | CS(=O)(=O)C(O)C(=O)O[CH]N + [H] (hydrogen atom) | 98.8 |
| N-H | CS(=O)(=O)C(O)C(=O)OC[NH] + [H] (hydrogen atom) | 104.7 |

COc1c[nH]c(OC)n1:

| bond | radicals formed | bond dissociation enthalpy (kcal/mol) |
| --- | --- | --- |
| C-O | [CH3] (methyl radical) + COc1nc([O])c[nH]1 | 53.2 |
| C-O | C[O] (methoxy radical) + COc1n[c]c[nH]1 | 106.1 |
| C-O | COc1c[nH][c]n1 + C[O] (methoxy radical) | 109.5 |
| C-O | COc1c[nH]c([O])n1 + [CH3] (methyl radical) | 46.8 |
| C-H | [CH2]Oc1c[nH]c(OC)n1 + [H] (hydrogen atom) | 97.2 |
| C-H | COc1[c][nH]c(OC)n1 + [H] (hydrogen atom) | 112.3 |
| N-H | COC1=C[N]C(OC)=N1 + [H] (hydrogen atom) | 76.9 |
| C-H | [CH2]Oc1nc(OC)c[nH]1 + [H] (hydrogen atom) | 98.9 |